Calculated electron affinities of radicals (gas phase, 298.15 K, machine-learned potential, ±0.5 kcal/mol)

radical: anion, electron affinity (kcal/mol)
[CH2]S(=O)(=O)c1cccc(S(=O)(=O)NCF)c1: [CH2-]S(=O)(=O)c1cccc(S(=O)(=O)NCF)c1, 62.8
CS(=O)(=O)c1cccc(S(=O)(=O)[N]CF)c1: CS(=O)(=O)c1cccc(S(=O)(=O)[N-]CF)c1, 93.5
[CH2]C(=O)Nc1cnccc1Br: [CH2-]C(=O)Nc1cnccc1Br, 51.4
CC(=O)[N]c1cnccc1Br: CC(=O)[N-]c1cnccc1Br, 71.7
N#C[CH]C=CCC(=O)OO: N#C[CH-]C=CCC(=O)OO, 48.4
N#CCC=C[CH]C(=O)OO: N#CCC=C[CH-]C(=O)OO, 59.2
N#CCC=CCC(=O)O[O]: N#CCC=CCC(=O)O[O-], 59.5
CP(C)C1[CH]C(=O)N1: CP(C)C1[CH-]C(=O)N1, 45.1
CP(C)C1CC(=O)[N]1: CP(C)C1CC(=O)[N-]1, 66.1
[CH2]S(=O)(=O)c1cccc2cc[nH]c12: [CH2-]S(=O)(=O)c1cccc2cc[nH]c12, 57.5
CS(=O)(=O)c1cccc2c1[N]C=C2: CS(=O)(=O)c1cccc2cc[n-]c12, 72.7
[C]#Cc1ccncc1C#C: [C-]#Cc1ccncc1C#C, 85.9
[C]#Cc1cnccc1C#C: [C-]#Cc1cnccc1C#C, 80.9
O=S(=O)([N]CCO)c1cccc(CO)c1: O=S(=O)([N-]CCO)c1cccc(CO)c1, 80.6
[O]Cc1cccc(S(=O)(=O)NCCO)c1: O=S(=O)(NCCO)c1cccc(C[O-])c1, 60.5